# Bonds broken and formed, computed (gas phase, 298.15 K, bond dissociation enthalpies in kcal/mol, from a machine-learned potential, ±0.6 kcal/mol)

C=C(C)CC(=S)OCc1ccco1 + hydrogen peroxide, OO → OCC(=S)OCc1ccco1 + C=C(C)O; broken C-C in C=C(C)CC(=S)OCc1ccco1 88.1, O-O in hydrogen peroxide, OO 50.1; formed C-O in OCC(=S)OCc1ccco1 84.9, C-O in C=C(C)O 109.7; ΔH 138.2 - 194.6 = -56.4 kcal/mol